## Calculated bonds broken and formed (gas phase, 298.15 K, bond dissociation enthalpies in kcal/mol, machine-learned potential, ±0.6 kcal/mol)

COc1cccc(C(F)(F)F)c1 + hydrogen sulfide (S) → FC(F)(F)c1cccc(S)c1 + methanol (CO): ΔH 1.1 kcal/mol
  broken: C-O in COc1cccc(C(F)(F)F)c1 102.7, S-H in hydrogen sulfide (S) 90.9
  formed: C-S in FC(F)(F)c1cccc(S)c1 87.8, O-H in methanol (CO) 104.7

COc1cccc(CN)c1 + hydrogen bromide (Br) → NCc1cccc(OCBr)c1 + hydrogen ([H][H]): ΔH 12.2 kcal/mol
  broken: C-H in COc1cccc(CN)c1 97.6, Br-H in hydrogen bromide (Br) 87.2
  formed: C-Br in NCc1cccc(OCBr)c1 68.5, H-H in hydrogen ([H][H]) 104.1

COc1cccc(OC(C)=O)c1 + methane (C) → dimethyl ether (COC) + phenyl acetate (CC(=O)Oc1ccccc1): ΔH 10.4 kcal/mol
  broken: O-C in COc1cccc(OC(C)=O)c1 102.1, C-H in methane (C) 104.7
  formed: O-C in dimethyl ether (COC) 83.5, C-H in phenyl acetate (CC(=O)Oc1ccccc1) 112.9